# Bond dissociation enthalpies (computed, isolated molecules, 298.15 K, from a machine-learned potential, ±1.8 kJ/mol)

## Nc1nc(F)c[nH]1

| bond | radicals formed | bond dissociation enthalpy (kJ/mol) |
| --- | --- | --- |
| C-N | amino radical, [NH2] + Fc1c[nH][c]n1 | 464 |
| C-F | Nc1n[c]c[nH]1 + fluorine atom, [F] | 543 |
| N-H | [NH]c1nc(F)c[nH]1 + hydrogen atom, [H] | 344 |
| C-H | Nc1nc(F)[c][nH]1 + hydrogen atom, [H] | 485 |
| N-H | NC1=NC(F)=C[N]1 + hydrogen atom, [H] | 322 |

## Nc1nc(S)c[nH]1

| bond | radicals formed | bond dissociation enthalpy (kJ/mol) |
| --- | --- | --- |
| C-N | amino radical, [NH2] + Sc1c[nH][c]n1 | 461 |
| C-S | Nc1n[c]c[nH]1 + sulfanyl radical, [SH] | 389 |
| N-H | [NH]c1nc(S)c[nH]1 + hydrogen atom, [H] | 346 |
| S-H | Nc1nc([S])c[nH]1 + hydrogen atom, [H] | 318 |
| C-H | Nc1nc(S)[c][nH]1 + hydrogen atom, [H] | 477 |
| N-H | NC1=NC(S)=C[N]1 + hydrogen atom, [H] | 317 |